**Geometry and vibrations, computed (gas phase, Å, at the energy minimum)**

S[C@H]1C=CCC[C@@H]1Oc1ccccc1, C12H14OS

Harmonic vibrations (cm^-1): 42, 53, 73, 126, 165, 217, 228, 240, 258, 302, 360, 421, 441, 467, 514, 530, 546, 622, 629, 698, 706, 717, 764, 785, 837, 840, 863, 903, 907, 937, 968, 980, 988, 997, 999, 1015, 1024, 1048, 1086, 1093, 1106, 1135, 1170, 1173, 1201, 1218, 1258, 1269, 1270, 1326, 1338, 1359, 1361, 1368, 1389, 1414, 1432, 1479, 1490, 1492, 1532, 1635, 1651, 1700, 2703, 3040, 3046, 3063, 3067, 3079, 3104, 3161, 3183, 3184, 3190, 3202, 3207, 3213
Zero-point energy: 145.2 kcal/mol
Entropy at 298.15 K (vibrations below 60 cm^-1 counted as 60): 465.0 J/(mol K)
Rotational constants (GHz): 1.077, 0.400, 0.329

28
S[C@H]1C=CCC[C@@H]1Oc1ccccc1
C -3.222 1.404 -2.179
S 2.854 1.618 -0.040
H 1.966 0.050 2.527
C 1.657 0.247 -0.188
C -2.508 -0.464 -0.830
C -3.411 0.105 -1.713
C 0.599 0.282 0.921
C 1.071 -0.455 2.159
C -2.118 2.123 -1.747
O -0.584 -0.383 0.485
C 2.353 -1.074 -0.290
H -4.267 -0.469 -2.039
H 0.461 -2.474 1.718
C 1.388 -1.913 1.852
C -1.400 0.265 -0.396
H 3.531 1.114 0.998
H -3.925 1.846 -2.870
H -0.351 2.152 -0.540
H 2.982 -1.217 -1.159
H -1.955 3.131 -2.100
H 1.904 -2.366 2.700
H 2.748 -2.980 0.458
C 2.228 -2.044 0.619
H -2.641 -1.470 -0.458
C -1.201 1.565 -0.856
H 0.368 1.317 1.175
H 0.309 -0.377 2.933
H 1.165 0.466 -1.138

C#CCNC(=O)CCF, C6H8FNO

Harmonic vibrations (cm^-1): 18, 38, 89, 106, 168, 219, 270, 309, 369, 382, 456, 536, 608, 646, 680, 722, 888, 902, 992, 1006, 1028, 1060, 1095, 1141, 1212, 1257, 1279, 1282, 1365, 1406, 1423, 1469, 1510, 1518, 1547, 1746, 2187, 3053, 3060, 3076, 3096, 3114, 3140, 3464, 3664
Zero-point energy: 83.8 kcal/mol
Entropy at 298.15 K (vibrations below 60 cm^-1 counted as 60): 415.6 J/(mol K)
Rotational constants (GHz): 3.506, 0.724, 0.664

17
C#CCNC(=O)CCF
H 1.064 -1.402 -1.191
H 1.153 0.526 -0.053
H -0.802 1.445 1.667
C 0.665 2.771 0.957
C 1.542 3.572 1.155
H -1.196 2.218 0.146
H 2.306 4.287 1.334
H -1.431 -2.876 -0.251
C -0.379 1.780 0.719
F 0.263 -2.810 0.832
N 0.158 0.652 -0.021
C -0.017 -1.514 -1.121
C -0.670 -0.340 -0.421
O -1.875 -0.288 -0.245
C -0.358 -2.801 -0.412
H -0.425 -1.554 -2.132
H 0.003 -3.667 -0.965

CC(=O)OCNC(=O)c1cccc(N)c1, C10H12N2O3

Harmonic vibrations (cm^-1): 22, 36, 54, 62, 83, 130, 142, 184, 224, 243, 283, 297, 339, 392, 417, 428, 482, 519, 537, 577, 586, 617, 627, 674, 696, 710, 759, 792, 812, 871, 894, 913, 922, 985, 990, 1014, 1048, 1067, 1075, 1093, 1139, 1142, 1178, 1193, 1253, 1293, 1325, 1340, 1349, 1354, 1408, 1444, 1480, 1484, 1488, 1493, 1527, 1548, 1638, 1655, 1672, 1747, 1786, 3066, 3115, 3144, 3175, 3182, 3192, 3193, 3198, 3207, 3571, 3648, 3675
Zero-point energy: 135.7 kcal/mol
Entropy at 298.15 K (vibrations below 60 cm^-1 counted as 60): 508.8 J/(mol K)
Rotational constants (GHz): 1.221, 0.274, 0.264

27
CC(=O)OCNC(=O)c1cccc(N)c1
H -0.767 -2.298 2.338
C 3.344 -2.984 1.064
O 1.121 -2.576 1.707
C -0.285 -2.511 1.393
C -1.471 1.524 -2.419
H -1.144 5.186 -0.954
H -0.793 4.696 0.597
H -1.369 3.634 -2.795
C -0.937 3.178 -0.740
C -0.824 -0.198 0.902
C 1.896 -2.968 0.681
O -0.896 0.083 2.084
C -0.993 0.827 -0.173
C -1.332 0.503 -1.486
H 3.692 -1.956 1.151
H -0.324 -1.632 -0.486
N -0.595 -1.479 0.469
N -0.679 4.500 -0.384
O 1.459 -3.243 -0.410
H -1.524 -0.519 -1.780
C -1.269 2.848 -2.057
C -0.806 2.155 0.197
H -0.587 -3.471 0.985
H 3.474 -3.462 2.031
H -0.559 2.373 1.227
H 3.914 -3.497 0.298
H -1.745 1.288 -3.438

C#C[C@H]1[C@@H](NO)CC[C@@H]1C(=O)O, C8H11NO3

Harmonic vibrations (cm^-1): 31, 42, 88, 107, 140, 194, 200, 258, 290, 316, 336, 386, 444, 505, 549, 595, 623, 646, 658, 659, 711, 766, 810, 871, 925, 926, 956, 974, 1022, 1025, 1056, 1104, 1125, 1133, 1167, 1194, 1231, 1252, 1282, 1306, 1309, 1339, 1345, 1359, 1378, 1408, 1431, 1491, 1498, 1507, 1811, 2172, 3040, 3061, 3068, 3080, 3114, 3121, 3138, 3462, 3478, 3768, 3842
Zero-point energy: 117.4 kcal/mol
Entropy at 298.15 K (vibrations below 60 cm^-1 counted as 60): 452.2 J/(mol K)
Rotational constants (GHz): 1.400, 0.682, 0.532

23
C#C[C@H]1[C@@H](NO)CC[C@@H]1C(=O)O
C -0.050 -0.727 -0.601
O -2.708 -0.711 1.957
H -3.127 -1.454 2.410
C -0.896 -0.155 0.554
O 2.261 2.062 -1.259
H 2.248 0.955 1.166
H 0.020 0.131 2.544
C 0.125 0.504 1.527
H 2.108 2.900 -0.820
N 0.991 1.399 -1.126
O -1.429 -2.407 1.251
H 1.875 -0.762 1.305
H -1.787 -0.650 -3.897
C -1.680 -1.229 1.254
H -0.050 1.576 1.549
H 0.196 -1.760 -0.350
H 2.066 -0.423 -1.091
C -1.288 -0.670 -2.960
C -0.732 -0.714 -1.891
C 1.505 0.195 0.936
C 1.254 0.081 -0.559
H 0.690 1.265 -2.086
H -1.593 0.593 0.187

C[C@H]1O[C@H](NN)[C@@H]2[C@@H]1CC[C@H]2NO, C8H17N3O2

Harmonic vibrations (cm^-1): 71, 80, 107, 118, 153, 167, 214, 239, 241, 285, 333, 342, 374, 429, 446, 478, 508, 549, 580, 618, 621, 668, 782, 822, 871, 900, 918, 936, 950, 967, 980, 1005, 1009, 1066, 1076, 1105, 1117, 1134, 1146, 1168, 1177, 1188, 1207, 1221, 1234, 1265, 1271, 1298, 1308, 1315, 1326, 1334, 1355, 1366, 1374, 1376, 1410, 1412, 1437, 1470, 1491, 1492, 1505, 1513, 1521, 1542, 1676, 2979, 2986, 3002, 3013, 3040, 3051, 3052, 3063, 3103, 3119, 3121, 3131, 3459, 3499, 3514, 3574, 3682
Zero-point energy: 167.3 kcal/mol
Entropy at 298.15 K (vibrations below 60 cm^-1 counted as 60): 463.9 J/(mol K)
Rotational constants (GHz): 0.895, 0.788, 0.442

30
C[C@H]1O[C@H](NN)[C@@H]2[C@@H]1CC[C@H]2NO
H -0.750 -2.591 -1.782
C -0.815 -1.529 -1.559
H 0.238 1.805 3.224
C -0.289 -1.157 -0.177
H -1.634 -2.203 2.878
C -1.066 -1.103 1.123
H 1.417 1.631 -3.070
H -0.541 -0.107 -3.216
N 0.216 2.129 1.243
N 0.920 1.662 -2.187
H 1.516 0.542 1.220
C 0.076 -0.670 -2.516
H 1.266 2.724 -0.636
H 0.753 -1.291 -3.100
H 1.458 2.744 2.658
O -0.321 -0.125 1.893
C -1.147 -2.378 1.921
H -1.722 -3.125 1.373
N 0.467 2.558 2.582
H -0.147 -2.769 2.106
H -0.758 2.333 1.055
H 0.646 -1.696 0.017
H -2.074 -0.712 0.933
C 0.034 0.305 -0.359
H 1.872 -0.053 -1.408
H -1.861 -1.233 -1.651
O 1.827 2.426 -1.367
H -0.904 0.827 -0.595
C 0.459 0.732 1.017
C 0.865 0.323 -1.619